## Calculated bond strengths (isolated molecules, 298.15 K, from a machine-learned potential, ±0.4 kcal/mol)

### O=CC=CBr

bond	radicals formed	bond dissociation enthalpy (kcal/mol)
C-C	formyl radical, [CH]=O + [CH]=CBr	95.0
C-Br	[CH]=CC=O + bromine atom, [Br]	80.2
C-H	O=[C]C=CBr + hydrogen atom, [H]	90.5
C-H	O=C[C]=CBr + hydrogen atom, [H]	112.1
C-H	O=CC=[C]Br + hydrogen atom, [H]	108.1

### O=CC=CC(F)(F)F

bond	radicals formed	bond dissociation enthalpy (kcal/mol)
C-C	formyl radical, [CH]=O + [CH]=CC(F)(F)F	96.2
C-C	[CH]=CC=O + F[C](F)F	107.7
C-F	O=CC=C[C](F)F + fluorine atom, [F]	109.6
C-H	O=[C]C=CC(F)(F)F + hydrogen atom, [H]	88.1
C-H	O=C[C]=CC(F)(F)F + hydrogen atom, [H]	111.0
C-H	O=CC=[C]C(F)(F)F + hydrogen atom, [H]	114.3

### O=CC=CC(F)F

bond	radicals formed	bond dissociation enthalpy (kcal/mol)
C-C	formyl radical, [CH]=O + [CH]=CC(F)F	95.9
C-C	[CH]=CC=O + F[CH]F	104.1
C-F	O=CC=C[CH]F + fluorine atom, [F]	100.5
C-H	O=[C]C=CC(F)F + hydrogen atom, [H]	91.1
C-H	O=C[C]=CC(F)F + hydrogen atom, [H]	113.4
C-H	O=CC=[C]C(F)F + hydrogen atom, [H]	113.1
C-H	O=CC=C[C](F)F + hydrogen atom, [H]	85.0

### O=CC=CC1CCC1

bond	radicals formed	bond dissociation enthalpy (kcal/mol)
C-C	formyl radical, [CH]=O + [CH]=CC1CCC1	98.4
C-C	[CH]=CC=O + [CH]1CCC1	104.3
C-H	O=[C]C=CC1CCC1 + hydrogen atom, [H]	90.3
C-H	O=C[C]=CC1CCC1 + hydrogen atom, [H]	112.9
C-H	O=CC=[C]C1CCC1 + hydrogen atom, [H]	108.8
C-H	O=CC=C[C]1CCC1 + hydrogen atom, [H]	82.2
C-H	O=CC=CC1[CH]CC1 + hydrogen atom, [H]	100.7
C-H	O=CC=CC1C[CH]C1 + hydrogen atom, [H]	100.4

### O=CC=CC1CO1

bond	radicals formed	bond dissociation enthalpy (kcal/mol)
C-C	formyl radical, [CH]=O + [CH]=CC1CO1	98.3
C-C	[CH]=CC=O + [CH]1CO1	109.0
C-H	O=[C]C=CC1CO1 + hydrogen atom, [H]	91.2
C-H	O=C[C]=CC1CO1 + hydrogen atom, [H]	110.9
C-H	O=CC=[C]C1CO1 + hydrogen atom, [H]	110.1
C-H	O=CC=C[C]1CO1 + hydrogen atom, [H]	88.6
C-H	O=CC=CC1[CH]O1 + hydrogen atom, [H]	103.6

### O=CC=CCC(=O)O

bond	radicals formed	bond dissociation enthalpy (kcal/mol)
C-C	formyl radical, [CH]=O + [CH]=CCC(=O)O	97.6
C-C	[CH]=CC=O + [CH2]C(=O)O	98.0
C-C	[CH2]C=CC=O + O=[C]O	74.8
C-O	O=[C]CC=CC=O + hydroxyl radical, [OH]	109.6
C-H	O=[C]C=CCC(=O)O + hydrogen atom, [H]	90.7
C-H	O=C[C]=CCC(=O)O + hydrogen atom, [H]	112.8
C-H	O=CC=[C]CC(=O)O + hydrogen atom, [H]	110.4
C-H	O=CC=C[CH]C(=O)O + hydrogen atom, [H]	80.7
O-H	[O]C(=O)CC=CC=O + hydrogen atom, [H]	110.8

### O=CC=CCCO

bond	radicals formed	bond dissociation enthalpy (kcal/mol)
C-C	formyl radical, [CH]=O + [CH]=CCCO	97.5
C-C	[CH]=CC=O + [CH2]CO	103.2
C-C	[CH2]C=CC=O + [CH2]O	70.0
C-O	[CH2]CC=CC=O + hydroxyl radical, [OH]	94.8
C-H	O=[C]C=CCCO + hydrogen atom, [H]	90.3
C-H	O=C[C]=CCCO + hydrogen atom, [H]	111.0
C-H	O=CC=[C]CCO + hydrogen atom, [H]	108.4
C-H	O=CC=C[CH]CO + hydrogen atom, [H]	85.4
C-H	O=CC=CC[CH]O + hydrogen atom, [H]	94.1
O-H	[O]CCC=CC=O + hydrogen atom, [H]	105.5

### O=CC=CCl

bond	radicals formed	bond dissociation enthalpy (kcal/mol)
C-C	formyl radical, [CH]=O + [CH]=CCl	97.1
C-Cl	[CH]=CC=O + chlorine atom, [Cl]	95.1
C-H	O=[C]C=CCl + hydrogen atom, [H]	90.3
C-H	O=C[C]=CCl + hydrogen atom, [H]	114.0
C-H	O=CC=[C]Cl + hydrogen atom, [H]	108.6